Torsional energies, calculated (gas phase, the rest relaxed at each angle, atoms numbered as in the SMILES, hydrogens last, ±0.1 kcal/mol)

c1ccc(-c2ccncn2)cc1:

| C3-C4-C5-C6 angle (degrees) | torsional energy (kcal/mol) |
| --- | --- |
| 0 | 0.1 |
| 15 | 0.0 |
| 30 | 0.1 |
| 45 | 0.8 |
| 60 | 2.2 |
| 75 | 3.6 |
| 90 | 4.2 |
| 105 | 3.6 |
| 120 | 2.1 |
| 135 | 0.8 |
| 150 | 0.1 |
| 165 | 0.0 |
| 180 | 0.1 |
| 195 | 0.0 |
| 210 | 0.1 |
| 225 | 0.8 |
| 240 | 2.1 |
| 255 | 3.6 |
| 270 | 4.2 |
| 285 | 3.6 |
| 300 | 2.2 |
| 315 | 0.8 |
| 330 | 0.1 |
| 345 | 0.0 |

CC(C)(C)CS:

| C1-C2-C5-S6 angle (degrees) | torsional energy (kcal/mol) |
| --- | --- |
| 0 | 5.6 |
| 15 | 4.5 |
| 30 | 2.5 |
| 45 | 0.8 |
| 60 | 0.0 |
| 75 | 0.6 |
| 90 | 2.2 |
| 105 | 4.3 |
| 120 | 5.6 |
| 135 | 4.6 |
| 150 | 2.5 |
| 165 | 0.7 |
| 180 | 0.0 |
| 195 | 0.7 |
| 210 | 2.5 |
| 225 | 4.6 |
| 240 | 5.6 |
| 255 | 4.3 |
| 270 | 2.2 |
| 285 | 0.6 |
| 300 | 0.0 |
| 315 | 0.8 |
| 330 | 2.5 |
| 345 | 4.5 |

C1=C[C@@H](C2CCC2)C1:

| C2-C3-C4-C5 angle (degrees) | torsional energy (kcal/mol) |
| --- | --- |
| 0 | 5.0 |
| 15 | 4.0 |
| 30 | 1.9 |
| 45 | 0.4 |
| 60 | 0.4 |
| 75 | 1.6 |
| 90 | 3.0 |
| 105 | 4.0 |
| 120 | 4.0 |
| 135 | 2.9 |
| 150 | 1.4 |
| 165 | 0.3 |
| 180 | 0.0 |
| 195 | 0.6 |
| 210 | 1.9 |
| 225 | 3.4 |
| 240 | 4.0 |
| 255 | 3.1 |
| 270 | 1.7 |
| 285 | 0.5 |
| 300 | 0.1 |
| 315 | 0.6 |
| 330 | 2.1 |
| 345 | 3.9 |